**Computed enthalpies of isomers (gas phase, 298.15 K)**

**C11H13N (±2 kJ/mol)**

| isomer | relative enthalpy (kJ/mol) |
| --- | --- |
| CCc1c[nH]c2cc(C)ccc12 | 0 |
| CC(C)c1cccc2cc[nH]c12 | 6 |
| CC(C)(C)c1cccc(C#N)c1 | 29 |
| C[C@H](CC#N)Cc1ccccc1 | 30 |
| c1cc2c(cn1)CC[C@H]1CC[C@@H]21 | 85 |
| C/N=C/C=C/c1ccc(C)cc1 | 109 |
| C=Cc1cccc(/C=C/CN)c1 | 137 |
| C=CN[C@H](C=C)c1ccccc1 | 161 |
| NC[C@H]1C=C(c2ccccc2)C1 | 166 |
| c1cnc(C2CC2)c(C2CC2)c1 | 197 |
| C#CCNc1cccc(CC)c1 | 215 |
| C[C@@H]1[C@H]2[C@H](c3ccc(N)cc3)[C@@H]12 | 219 |

**C7H13NO (±1.7 kJ/mol)**

| isomer | relative enthalpy (kJ/mol) |
| --- | --- |
| C=C(C)C(=O)CN(C)C | 0 |
| C#CCC[C@](N)(O)CC | 37 |

**C8H11ClO (±1.9 kJ/mol)**

| isomer | relative enthalpy (kJ/mol) |
| --- | --- |
| C=C[C@H]1C[C@H](Cl)CCC1=O | 0 |
| CC[C@H](Cl)Cc1ccco1 | 6 |
| O=C1[C@@H](C2CC2)CC[C@H]1Cl | 53 |
| CC(=O)C[C@H]1C[C@@H]1/C=C\Cl | 99 |
| C=CC/C=C\OCC(=C)Cl | 182 |

**C8H14SSi (±1.9 kJ/mol)**

| isomer | relative enthalpy (kJ/mol) |
| --- | --- |
| Cc1ccc([Si](C)(C)C)s1 | 0 |
| Cc1ccsc1[Si](C)(C)C | 2 |
| C[Si](C)(C)Cc1cccs1 | 17 |

**C9H17OP (±0.9 kJ/mol)**

| isomer | relative enthalpy (kJ/mol) |
| --- | --- |
| CC(C)/C=C/[C@H](C=O)P(C)C | 0 |
| CC(C)/C=C\[C@H](C=O)P(C)C | 3 |

**C4H6ClNO2 (±0.8 kJ/mol)**

| isomer | relative enthalpy (kJ/mol) |
| --- | --- |
| O=[N+]([O-])/C=C/CCCl | 0 |
| O=[N+]([O-])/C=C\CCCl | 6 |

**C7H11F3O2 (±2 kJ/mol)**

| isomer | relative enthalpy (kJ/mol) |
| --- | --- |
| C[C@H](CCC(F)(F)F)CC(=O)O | 0 |
| CC(C)[C@H](CC(F)(F)F)C(=O)O | 4 |
| CC(=O)C[C@H](CO)CC(F)(F)F | 80 |
| O[C@H]1CCC[C@@H](C(F)(F)F)OC1 | 131 |
| C=C(C)COCOCC(F)(F)F | 216 |

**C7H15NO (±0.8 kJ/mol)**

| isomer | relative enthalpy (kJ/mol) |
| --- | --- |
| C[C@H]1C[C@H](N(C)C)CO1 | 0 |
| C[C@H]1C[C@@H](N(C)C)CO1 | 1 |